# C58 fullerenes with a closed shell (±4 kcal/mol), calculated

- C58 no. 911: pairs of pentagons that share an edge 6, roundness (shortest over longest axis) 0.79, energy above the lowest C58 cage with a closed shell 40.0 kcal/mol
- C58 no. 115: pairs of pentagons that share an edge 10, roundness (shortest over longest axis) 0.60, energy above the lowest C58 cage with a closed shell 143.6 kcal/mol
- C58 no. 599: pairs of pentagons that share an edge 9, roundness (shortest over longest axis) 0.71, energy above the lowest C58 cage with a closed shell 122.4 kcal/mol
- C58 no. 263: pairs of pentagons that share an edge 8, roundness (shortest over longest axis) 0.68, energy above the lowest C58 cage with a closed shell 81.2 kcal/mol
- C58 no. 1051: pairs of pentagons that share an edge 6, roundness (shortest over longest axis) 0.72, energy above the lowest C58 cage with a closed shell 46.3 kcal/mol
- C58 no. 701: pairs of pentagons that share an edge 8, roundness (shortest over longest axis) 0.69, energy above the lowest C58 cage with a closed shell 112.2 kcal/mol
- C58 no. 472: pairs of pentagons that share an edge 8, roundness (shortest over longest axis) 0.71, energy above the lowest C58 cage with a closed shell 83.7 kcal/mol
- C58 no. 39: pairs of pentagons that share an edge 13, roundness (shortest over longest axis) 0.52, energy above the lowest C58 cage with a closed shell 203.3 kcal/mol
- C58 no. 264: pairs of pentagons that share an edge 8, roundness (shortest over longest axis) 0.64, energy above the lowest C58 cage with a closed shell 100.9 kcal/mol
- C58 no. 675: pairs of pentagons that share an edge 8, roundness (shortest over longest axis) 0.71, energy above the lowest C58 cage with a closed shell 105.4 kcal/mol
- C58 no. 990: pairs of pentagons that share an edge 7, roundness (shortest over longest axis) 0.74, energy above the lowest C58 cage with a closed shell 83.8 kcal/mol
- C58 no. 815: pairs of pentagons that share an edge 6, roundness (shortest over longest axis) 0.77, energy above the lowest C58 cage with a closed shell 46.9 kcal/mol
- C58 no. 109: pairs of pentagons that share an edge 9, roundness (shortest over longest axis) 0.61, energy above the lowest C58 cage with a closed shell 138.8 kcal/mol
- C58 no. 444: pairs of pentagons that share an edge 9, roundness (shortest over longest axis) 0.75, energy above the lowest C58 cage with a closed shell 103.8 kcal/mol
- C58 no. 1106: pairs of pentagons that share an edge 5, roundness (shortest over longest axis) 0.81, energy above the lowest C58 cage with a closed shell 22.7 kcal/mol
- C58 no. 927: pairs of pentagons that share an edge 7, roundness (shortest over longest axis) 0.80, energy above the lowest C58 cage with a closed shell 63.8 kcal/mol
- C58 no. 950: pairs of pentagons that share an edge 7, roundness (shortest over longest axis) 0.87, energy above the lowest C58 cage with a closed shell 63.3 kcal/mol
- C58 no. 1200: pairs of pentagons that share an edge 5, roundness (shortest over longest axis) 0.91, energy above the lowest C58 cage with a closed shell 23.6 kcal/mol
- C58 no. 227: pairs of pentagons that share an edge 9, roundness (shortest over longest axis) 0.63, energy above the lowest C58 cage with a closed shell 105.9 kcal/mol
- C58 no. 279: pairs of pentagons that share an edge 8, roundness (shortest over longest axis) 0.65, energy above the lowest C58 cage with a closed shell 99.9 kcal/mol
- C58 no. 1115: pairs of pentagons that share an edge 6, roundness (shortest over longest axis) 0.77, energy above the lowest C58 cage with a closed shell 42.9 kcal/mol
- C58 no. 1199: pairs of pentagons that share an edge 5, roundness (shortest over longest axis) 0.86, energy above the lowest C58 cage with a closed shell 30.2 kcal/mol
- C58 no. 70: pairs of pentagons that share an edge 10, roundness (shortest over longest axis) 0.62, energy above the lowest C58 cage with a closed shell 147.8 kcal/mol
- C58 no. 1165: pairs of pentagons that share an edge 6, roundness (shortest over longest axis) 0.85, energy above the lowest C58 cage with a closed shell 42.0 kcal/mol
- C58 no. 547: pairs of pentagons that share an edge 7, roundness (shortest over longest axis) 0.78, energy above the lowest C58 cage with a closed shell 53.6 kcal/mol
- C58 no. 1138: pairs of pentagons that share an edge 7, roundness (shortest over longest axis) 0.75, energy above the lowest C58 cage with a closed shell 72.0 kcal/mol
- C58 no. 1089: pairs of pentagons that share an edge 7, roundness (shortest over longest axis) 0.71, energy above the lowest C58 cage with a closed shell 89.5 kcal/mol
- C58 no. 352: pairs of pentagons that share an edge 9, roundness (shortest over longest axis) 0.68, energy above the lowest C58 cage with a closed shell 108.1 kcal/mol
- C58 no. 421: pairs of pentagons that share an edge 8, roundness (shortest over longest axis) 0.72, energy above the lowest C58 cage with a closed shell 86.2 kcal/mol
- C58 no. 295: pairs of pentagons that share an edge 9, roundness (shortest over longest axis) 0.64, energy above the lowest C58 cage with a closed shell 105.7 kcal/mol

* * *

# Isomers of C50 with a closed shell (machine-learned potential, ±4 kcal/mol)

- C50 no. 270: pairs of pentagons that share an edge 6, roundness (shortest over longest axis) 0.95, energy above the lowest C50 cage with a closed shell 2.5 kcal/mol
- C50 no. 262: pairs of pentagons that share an edge 6, roundness (shortest over longest axis) 0.80, energy above the lowest C50 cage with a closed shell 22.3 kcal/mol
- C50 no. 222: pairs of pentagons that share an edge 7, roundness (shortest over longest axis) 0.80, energy above the lowest C50 cage with a closed shell 46.7 kcal/mol
- C50 no. 239: pairs of pentagons that share an edge 8, roundness (shortest over longest axis) 0.76, energy above the lowest C50 cage with a closed shell 71.3 kcal/mol
- C50 no. 223: pairs of pentagons that share an edge 8, roundness (shortest over longest axis) 0.76, energy above the lowest C50 cage with a closed shell 73.4 kcal/mol
- C50 no. 146: pairs of pentagons that share an edge 9, roundness (shortest over longest axis) 0.80, energy above the lowest C50 cage with a closed shell 91.0 kcal/mol
- C50 no. 181: pairs of pentagons that share an edge 9, roundness (shortest over longest axis) 0.82, energy above the lowest C50 cage with a closed shell 95.4 kcal/mol
- C50 no. 136: pairs of pentagons that share an edge 11, roundness (shortest over longest axis) 0.67, energy above the lowest C50 cage with a closed shell 144.6 kcal/mol
- C50 no. 235: pairs of pentagons that share an edge 10, roundness (shortest over longest axis) 0.68, energy above the lowest C50 cage with a closed shell 145.1 kcal/mol
- C50 no. 148: pairs of pentagons that share an edge 11, roundness (shortest over longest axis) 0.68, energy above the lowest C50 cage with a closed shell 152.5 kcal/mol
- C50 no. 11: pairs of pentagons that share an edge 14, roundness (shortest over longest axis) 0.59, energy above the lowest C50 cage with a closed shell 187.0 kcal/mol

* * *

# Isomers of C60 with a closed shell (machine-learned potential, ±0.17 eV)

cage: C60 no. 819, C60 no. 824, C60 no. 1067, C60 no. 142
pairs of pentagons that share an edge: 7, 8, 9, 10
roundness (shortest over longest axis): 0.76, 0.71, 0.83, 0.60
energy above the lowest C60 cage with a closed shell (eV): 6.65, 8.23, 8.51, 9.89

* * *

# Isomers of C60 with a closed shell (machine-learned potential, ±4 kcal/mol)

cage: C60 no. 1745, C60 no. 1157, C60 no. 480, C60 no. 239
pairs of pentagons that share an edge: 6, 7, 9, 11
roundness (shortest over longest axis): 0.86, 0.70, 0.64, 0.60
energy above the lowest C60 cage with a closed shell (kcal/mol): 137.0, 168.1, 210.9, 251.9